# Bonds broken and formed (computed, gas phase, 298.15 K, bond dissociation enthalpies in kJ/mol, ±3 kJ/mol)

O=NC(CCC(=O)O)c1ccccc1 + S -> O=NC(S)CCC(=O)O + c1ccccc1; broken C-C in O=NC(CCC(=O)O)c1ccccc1 306.8, S-H in S 380.5; formed C-S in O=NC(S)CCC(=O)O 188.7, C-H in c1ccccc1 471.0; ΔH 687.3 - 659.7 = 27.6 kJ/mol